Computed bonds broken and formed (isolated molecules, 298.15 K, bond dissociation enthalpies in kJ/mol, from a machine-learned potential, ±3 kJ/mol)

C=C(C)C1C=CC(OC(C)=O)C=C1 + water, O → methanol, CO + C=CC1C=CC(OC(C)=O)C=C1
Broken: C-C in C=C(C)C1C=CC(OC(C)=O)C=C1 422.0, O-H in water, O 496.4
Formed: C-O in methanol, CO 384.1, C-H in C=CC1C=CC(OC(C)=O)C=C1 456.2
ΔH = 918.4 - 840.3 = 78.1 kJ/mol

CS(=O)CC(=O)OC(=O)Cc1ccc(N)cc1 + methane, C → Cc1ccc(N)cc1 + CC(=O)OC(=O)CS(C)=O
Broken: C-C in CS(=O)CC(=O)OC(=O)Cc1ccc(N)cc1 419.6, C-H in methane, C 438.0
Formed: C-C in Cc1ccc(N)cc1 433.1, C-H in CC(=O)OC(=O)CS(C)=O 415.5
ΔH = 857.6 - 848.6 = 9.0 kJ/mol